Isomers of C7H16N2O, calculated (isolated molecules, 298.15 K, from a machine-learned potential, ±0.009 eV)

isomer: ΔH relative to the lowest isomer listed (eV)
NN[C@H]1CCC[C@H](O)CC1: 0.000
NN[C@H]1CCC[C@@H](O)CC1: 0.009